## Computed tautomeric equilibria (isolated molecules, 298.15 K, ±1 kcal/mol)

{"tautomer_a": "C#CCOc1nc(CC(C(N)=O)C2(CN)CSCN2)c(CN)[nH]1", "tautomer_b": "C#CCOc1nc(CC(C(=N)O)C2(CN)CSCN2)c(CN)[nH]1", "delta_h_a_to_b_kcal_per_mol": 16.2, "delta_g_a_to_b_kcal_per_mol": 16.8}
{"tautomer_a": "C#CCOc1nc(CC(C(N)=O)C2(CN)CSCN2)c(CN)[nH]1", "tautomer_b": "C#CCOc1nc(CN)c(CC(C(=N)O)C2(CN)CSCN2)[nH]1", "delta_h_a_to_b_kcal_per_mol": 15.1, "delta_g_a_to_b_kcal_per_mol": 15.5}
{"tautomer_a": "C#CCOc1nc(CC(C(N)=O)C2(CN)CSCN2)c(CN)[nH]1", "tautomer_b": "C#CCOc1nc(CC(=C(N)O)C2(CN)CSCN2)c(CN)[nH]1", "delta_h_a_to_b_kcal_per_mol": 20.8, "delta_g_a_to_b_kcal_per_mol": 22.1}
{"tautomer_a": "C#CCOc1nc(CC(C(N)=O)C2(CN)CSCN2)c(CN)[nH]1", "tautomer_b": "C#CCOc1nc(CN)c(CC(C(N)=O)C2(CN)CSCN2)[nH]1", "delta_h_a_to_b_kcal_per_mol": 1.2, "delta_g_a_to_b_kcal_per_mol": 2.4}
{"tautomer_a": "C#CC[Si](C)(CC=C)c1ccc(C(=O)O)c(C(C)=O)c1", "tautomer_b": "C#CC[Si](C)(CC=C)c1ccc(C(=O)O)c(C(=C)O)c1", "delta_h_a_to_b_kcal_per_mol": 10.7, "delta_g_a_to_b_kcal_per_mol": 11.6}
{"tautomer_a": "C#CN(C(=O)Nc1conn1)C1CNCC(F)C1(F)OC", "tautomer_b": "C#CN(C(O)=Nc1conn1)C1CNCC(F)C1(F)OC", "delta_h_a_to_b_kcal_per_mol": 14.3, "delta_g_a_to_b_kcal_per_mol": 14.9}
{"tautomer_a": "C#CN(C(=O)c1nccc(C(C)=O)n1)C1CCCCCC1C(F)F", "tautomer_b": "C#CN(C(=O)c1nccc(C(=C)O)n1)C1CCCCCC1C(F)F", "delta_h_a_to_b_kcal_per_mol": 8.8, "delta_g_a_to_b_kcal_per_mol": 9.6}
{"tautomer_a": "C#CN(N)C1SCOC(C(=O)OC)C1F", "tautomer_b": "C#CN(N)C1SCOC(=C(O)OC)C1F", "delta_h_a_to_b_kcal_per_mol": 22.3, "delta_g_a_to_b_kcal_per_mol": 22.4}
{"tautomer_a": "C#CN(Nc1nnsn1)C(C)=O", "tautomer_b": "C#CN(Nc1nnsn1)C(=C)O", "delta_h_a_to_b_kcal_per_mol": 24.8, "delta_g_a_to_b_kcal_per_mol": 25.0}
{"tautomer_a": "C#CN(Nc1nnsn1)C(C)=O", "tautomer_b": "C#CN(N=c1nns[nH]1)C(=C)O", "delta_h_a_to_b_kcal_per_mol": 41.6, "delta_g_a_to_b_kcal_per_mol": 42.1}
{"tautomer_a": "C#CN(Nc1nnsn1)C(C)=O", "tautomer_b": "C#CN(N=c1nns[nH]1)C(C)=O", "delta_h_a_to_b_kcal_per_mol": 19.6, "delta_g_a_to_b_kcal_per_mol": 20.3}
{"tautomer_a": "C#CN(c1ccc2c(c1)CCCC2)S(=O)(=O)c1n[nH]c(NO)n1", "tautomer_b": "C#CN(c1ccc2c(c1)CCCC2)S(=O)(=O)c1nc(=NO)[nH][nH]1", "delta_h_a_to_b_kcal_per_mol": 17.0, "delta_g_a_to_b_kcal_per_mol": 17.3}
{"tautomer_a": "C#CN(c1ccc2c(c1)CCCC2)S(=O)(=O)c1n[nH]c(NO)n1", "tautomer_b": "C#CN(c1ccc2c(c1)CCCC2)S(=O)(=O)c1nc(NO)n[nH]1", "delta_h_a_to_b_kcal_per_mol": -0.1, "delta_g_a_to_b_kcal_per_mol": -0.3}
{"tautomer_a": "C#CN(c1ccc2c(c1)CCCC2)S(=O)(=O)c1n[nH]c(NO)n1", "tautomer_b": "C#CN(c1ccc2c(c1)CCCC2)S(=O)(=O)c1n[nH]c(=NO)[nH]1", "delta_h_a_to_b_kcal_per_mol": 6.9, "delta_g_a_to_b_kcal_per_mol": 6.2}
{"tautomer_a": "C#CN(c1ccc2c(c1)CCCC2)S(=O)(=O)c1n[nH]c(NO)n1", "tautomer_b": "C#CN(c1ccc2c(c1)CCCC2)S(=O)(=O)c1nnc(NO)[nH]1", "delta_h_a_to_b_kcal_per_mol": 4.2, "delta_g_a_to_b_kcal_per_mol": 4.2}